Conformers, calculated (isolated molecules, atoms numbered as in the SMILES, hydrogens last, ±0.1 kcal/mol)

OC[C@H](CC1CC1)C(F)(F)F:

conformer: shape | energy above the lowest (kcal/mol)
- 1: H12-O1-C2-C3 66°; O1-C2-C3-C4 46°; C2-C3-C4-C5 56°; C3-C4-C5-C6 148°; C2-C3-C8-F9 -60° | 0.00
- 2: H12-O1-C2-C3 -64°; O1-C2-C3-C4 -160°; C2-C3-C4-C5 76°; C3-C4-C5-C6 152°; C2-C3-C8-F9 68° | 0.58
- 3: H12-O1-C2-C3 -177°; O1-C2-C3-C4 -61°; C2-C3-C4-C5 -58°; C3-C4-C5-C6 156°; C2-C3-C8-F9 -64° | 1.26
- 4: H12-O1-C2-C3 67°; O1-C2-C3-C4 48°; C2-C3-C4-C5 153°; C3-C4-C5-C6 -78°; C2-C3-C8-F9 179° | 1.27
- 5: H12-O1-C2-C3 -65°; O1-C2-C3-C4 -158°; C2-C3-C4-C5 176°; C3-C4-C5-C6 -79°; C2-C3-C8-F9 74° | 1.35

CS[C@@]1(C)CC[C@@H](/C=N\O)CC1:

- 1: C1-S2-C3-C4 -63°; C6-C7-C8-N9 -77°; C8-N9-O10-H25 -178°; S2 on C3 equatorial; C4 on C3 axial; C8 on C7 axial | 0.00
- 2: C1-S2-C3-C4 -178°; C6-C7-C8-N9 -161°; C8-N9-O10-H25 178°; S2 on C3 equatorial; C4 on C3 axial; C8 on C7 axial | 0.00
- 3: C1-S2-C3-C4 -53°; C6-C7-C8-N9 -82°; C8-N9-O10-H25 -178° | 3.20
- 4: C1-S2-C3-C4 -72°; C6-C7-C8-N9 -77°; C8-N9-O10-H25 -178° | 3.42